# Calculated proton affinities (isolated molecules, 298.15 K, ±0.5 kcal/mol)

## CC(=O)CCCN=[N+]=[N-]

ion formed                atom  proton affinity (kcal/mol)
CC(=[OH+])CCCN=[N+]=[N-]  O     211.1

## CC(N=[N+]=[N-])B(O)O

ion formed                 atom  proton affinity (kcal/mol)
CC(N=[N+]=[N-])B(O)[OH2+]  O     174.5

## CC(S)N=[N+]=[N-]

ion formed             atom  proton affinity (kcal/mol)
CC([SH2+])N=[N+]=[N-]  S     184.4

## CN(C)CCN=[N+]=[N-]

ion formed              atom  proton affinity (kcal/mol)
C[NH+](C)CCN=[N+]=[N-]  N     228.7